Bonds broken and formed, calculated (isolated molecules, 298.15 K, bond dissociation enthalpies in kcal/mol, ±0.6 kcal/mol)

N#CCNc1cccc(C2CC2)c1 + Cl → N#CCNc1ccc(Cl)c(C2CC2)c1 + [H][H]: ΔH 15.5 kcal/mol
  broken: C-H in N#CCNc1cccc(C2CC2)c1 113.5, Cl-H in Cl 103.0
  formed: C-Cl in N#CCNc1ccc(Cl)c(C2CC2)c1 96.9, H-H in [H][H] 104.1

Nc1nc(C=O)n[nH]1 + [H][H] → N + O=Cc1nc[nH]n1: ΔH -8.1 kcal/mol
  broken: N-C in Nc1nc(C=O)n[nH]1 113.5, H-H in [H][H] 104.1
  formed: N-H in N 107.2, C-H in O=Cc1nc[nH]n1 118.5

N#CC(O)C=CC(=O)Cc1ccccc1 + CCl → C + N#CC(O)C=CC(=O)Cc1ccc(Cl)cc1: ΔH -5.1 kcal/mol
  broken: H-C in N#CC(O)C=CC(=O)Cc1ccccc1 113.0, C-Cl in CCl 83.6
  formed: H-C in C 104.7, C-Cl in N#CC(O)C=CC(=O)Cc1ccc(Cl)cc1 97.0